Bonds broken and formed, calculated (gas phase, 298.15 K, bond dissociation enthalpies in kcal/mol, machine-learned potential, ±0.5 kcal/mol):

N#CC(N)(Cl)CF + methane (C) → CC(N)(Cl)CF + hydrogen cyanide (C#N): ΔH -2.0 kcal/mol
  broken: C-C in N#CC(N)(Cl)CF 106.6, C-H in methane (C) 104.7
  formed: C-C in CC(N)(Cl)CF 87.0, C-H in hydrogen cyanide (C#N) 126.3

CCCC=CC1CC1 + ammonia (N) → NC=CC1CC1 + propane (CCC): ΔH 4.3 kcal/mol
  broken: C-C in CCCC=CC1CC1 100.2, N-H in ammonia (N) 107.2
  formed: C-N in NC=CC1CC1 101.7, C-H in propane (CCC) 101.4